Conformers, computed (gas phase, atoms numbered as in the SMILES, hydrogens last, from a machine-learned potential, ±0.1 kcal/mol):

C(/C=C\c1ccncc1)=C/C=C/c1ccccc1

| conformer | shape | relative energy (kcal/mol) |
| --- | --- | --- |
| 1 | C10-C1-C2-C3 -173°; C2-C3-C4-C5 38°; C1-C10-C11-C12 -179°; C11-C12-C13-C14 4° | 0.00 |
| 2 | C10-C1-C2-C3 45°; C2-C3-C4-C5 25°; C1-C10-C11-C12 -172°; C11-C12-C13-C14 -22° | 1.75 |
| 3 | C10-C1-C2-C3 47°; C2-C3-C4-C5 43°; C1-C10-C11-C12 -165°; C11-C12-C13-C14 12° | 2.37 |

C(=C/C=C/c1ccncc1)/C=C/c1ccccc1

| conformer | shape | relative energy (kcal/mol) |
| --- | --- | --- |
| 1 | C1-C2-C3-C4 -179°; C3-C4-C5-C6 2°; C2-C1-C11-C12 180°; C11-C12-C13-C14 -179° | 0.00 |
| 2 | C1-C2-C3-C4 -173°; C3-C4-C5-C6 3°; C2-C1-C11-C12 39°; C11-C12-C13-C14 -170° | 3.04 |
| 3 | C1-C2-C3-C4 -175°; C3-C4-C5-C6 176°; C2-C1-C11-C12 38°; C11-C12-C13-C14 14° | 3.06 |
| 4 | C1-C2-C3-C4 37°; C3-C4-C5-C6 -170°; C2-C1-C11-C12 -174°; C11-C12-C13-C14 3° | 3.14 |